**Computed conformers (gas phase, atoms numbered as in the SMILES, hydrogens last, machine-learned potential, ±0.1 kcal/mol)**

COc1ccc(CC(=O)/C=C/[SiH3])cc1

| conformer | shape | ΔE (kcal/mol) |
| --- | --- | --- |
| 1 | C1-O2-C3-C4 -180°; C5-C6-C7-C8 113°; C6-C7-C8-O9 114°; C7-C8-C10-C11 -180° | 0.00 |
| 2 | C1-O2-C3-C4 -180°; C5-C6-C7-C8 -58°; C6-C7-C8-O9 119°; C7-C8-C10-C11 180° | 0.04 |
| 3 | C1-O2-C3-C4 0°; C5-C6-C7-C8 -51°; C6-C7-C8-O9 103°; C7-C8-C10-C11 2° | 0.07 |
| 4 | C1-O2-C3-C4 180°; C5-C6-C7-C8 132°; C6-C7-C8-O9 105°; C7-C8-C10-C11 0° | 0.08 |
| 5 | C1-O2-C3-C4 0°; C5-C6-C7-C8 128°; C6-C7-C8-O9 102°; C7-C8-C10-C11 -3° | 0.15 |

COc1ccc(CC(=O)/C=C\[SiH3])cc1

| conformer | shape | ΔE (kcal/mol) |
| --- | --- | --- |
| 1 | C1-O2-C3-C4 -180°; C5-C6-C7-C8 119°; C6-C7-C8-O9 115°; C7-C8-C10-C11 180° | 0.00 |
| 2 | C1-O2-C3-C4 180°; C5-C6-C7-C8 113°; C6-C7-C8-O9 116°; C7-C8-C10-C11 -178° | 0.01 |
| 3 | C1-O2-C3-C4 -1°; C5-C6-C7-C8 116°; C6-C7-C8-O9 118°; C7-C8-C10-C11 178° | 0.05 |
| 4 | C1-O2-C3-C4 178°; C5-C6-C7-C8 -65°; C6-C7-C8-O9 108°; C7-C8-C10-C11 178° | 0.05 |

COC(=O)C[Si](C)(C)c1cc(C#N)c[nH]1

| conformer | shape | ΔE (kcal/mol) |
| --- | --- | --- |
| 1 | C1-O2-C3-O4 1°; O2-C3-C5-Si6 107°; C3-C5-Si6-C7 -45°; C5-Si6-C9-C10 145°; hydrogen bond N15-H···O4 1.95 Å | 0.00 |
| 2 | C1-O2-C3-O4 0°; O2-C3-C5-Si6 144°; C3-C5-Si6-C7 79°; C5-Si6-C9-C10 -123°; hydrogen bond N15-H···O4 2.09 Å | 2.49 |
| 3 | C1-O2-C3-O4 1°; O2-C3-C5-Si6 -80°; C3-C5-Si6-C7 -158°; C5-Si6-C9-C10 149° | 2.88 |

O=C1OC[C@@H](c2ccc(Cl)cc2)[C@@H]1[SiH3]

| conformer | shape | ΔE (kcal/mol) |
| --- | --- | --- |
| 1 | C4-C5-C6-C7 -119° | 0.00 |
| 2 | C4-C5-C6-C7 41° | 0.09 |